A distorted molecule: calculated positions (Å) and forces (eV/Å, ±0.009); atoms in the order of the SMILES, hydrogens last

O=[N+]([O-])c1ccc(BCCl)cc1

Energy above the relaxed shape: 2.983 eV

atom x y z Fx Fy Fz
O1 -2.017 -1.454 -3.497 0.019 0.054 0.108
N2 -2.344 -0.853 -2.486 0.519 -0.360 -0.576
O3 -3.481 -0.494 -2.221 0.214 0.036 0.160
C4 -1.288 -0.538 -1.510 -6.569 2.541 3.034
C5 -0.048 -0.743 -1.527 2.491 -7.265 -13.943
C6 1.004 -0.586 -0.878 5.122 2.240 6.204
C7 0.697 0.042 0.339 0.772 0.503 1.248
B8 1.834 0.306 1.362 -0.066 0.120 0.197
C9 1.563 0.856 2.803 0.036 -0.011 0.031
Cl10 1.766 2.587 2.295 0.005 -0.020 -0.022
C11 -0.642 0.378 0.589 0.028 0.056 0.124
C12 -1.643 0.101 -0.331 -1.329 0.443 0.478
H13 0.240 -1.385 -2.740 -0.902 1.707 3.176
H14 2.031 -0.843 -1.092 -0.311 -0.139 -0.387
H15 2.963 0.117 1.038 0.027 -0.009 -0.024
H16 0.566 0.761 3.219 0.003 -0.002 -0.004
H17 2.316 0.660 3.557 -0.004 0.007 0.017
H18 -0.908 0.876 1.511 0.005 -0.008 -0.017
H19 -2.674 0.360 -0.153 -0.060 0.106 0.194